## Conformers, calculated (isolated molecules, atoms numbered as in the SMILES, hydrogens last, ±0.4 kJ/mol)

### Nc1ccc(C(=O)CC=O)cc1

conformer	shape	relative energy (kJ/mol)
1	H13-N1-C2-C3 -24°; C4-C5-C6-O7 6°; C5-C6-C8-C9 -82°; C6-C8-C9-O10 118°	0.00
2	H13-N1-C2-C3 23°; C4-C5-C6-O7 0°; C5-C6-C8-C9 -179°; C6-C8-C9-O10 -130°	2.54
3	H13-N1-C2-C3 -24°; C4-C5-C6-O7 3°; C5-C6-C8-C9 -77°; C6-C8-C9-O10 5°	6.97

### Nc1ccc(C(=O)CCCO)cc1

conformer	shape	relative energy (kJ/mol)
1	H14-N1-C2-C3 159°; C4-C5-C6-O7 2°; C5-C6-C8-C9 -88°; C6-C8-C9-C10 -49°; C8-C9-C10-O11 -51°; hydrogen bond O11-H···O7 2.10 Å	0.00
2	H14-N1-C2-C3 159°; C4-C5-C6-O7 0°; C5-C6-C8-C9 -178°; C6-C8-C9-C10 -84°; C8-C9-C10-O11 52°; hydrogen bond O11-H···O7 2.02 Å	1.05
3	H14-N1-C2-C3 24°; C4-C5-C6-O7 179°; C5-C6-C8-C9 -175°; C6-C8-C9-C10 72°; C8-C9-C10-O11 62°	4.89
4	H14-N1-C2-C3 159°; C4-C5-C6-O7 178°; C5-C6-C8-C9 86°; C6-C8-C9-C10 73°; C8-C9-C10-O11 -70°; hydrogen bond O11-H···O7 2.03 Å	5.08
5	H14-N1-C2-C3 25°; C4-C5-C6-O7 -178°; C5-C6-C8-C9 179°; C6-C8-C9-C10 179°; C8-C9-C10-O11 -60°	6.86

### Nc1ccc(C(=O)CCO)cc1

conformer	shape	relative energy (kJ/mol)
1	H13-N1-C2-C3 159°; C4-C5-C6-O7 179°; C5-C6-C8-C9 -176°; C6-C8-C9-O10 -64°; C8-C9-O10-H21 66°; hydrogen bond O10-H···O7 2.12 Å	0.00
2	H13-N1-C2-C3 24°; C4-C5-C6-O7 -1°; C5-C6-C8-C9 -180°; C6-C8-C9-O10 180°; C8-C9-O10-H21 180°	11.49
3	H13-N1-C2-C3 -158°; C4-C5-C6-O7 1°; C5-C6-C8-C9 -178°; C6-C8-C9-O10 177°; C8-C9-O10-H21 71°	14.42
4	H13-N1-C2-C3 158°; C4-C5-C6-O7 13°; C5-C6-C8-C9 -105°; C6-C8-C9-O10 69°; C8-C9-O10-H21 -171°	15.47